Conformers of COC(=O)c1ccncc1COc1cnnc2nnncc12, calculated (gas phase, atoms numbered as in the SMILES, hydrogens last, machine-learned potential, ±0.1 kcal/mol)

| conformer | shape | relative energy (kcal/mol) |
| --- | --- | --- |
| 1 | C1-O2-C3-O4 0°; O2-C3-C5-C6 30°; C9-C10-C11-O12 -122°; C10-C11-O12-C13 -156°; C11-O12-C13-C14 -21° | 0.00 |
| 2 | C1-O2-C3-O4 0°; O2-C3-C5-C6 -26°; C9-C10-C11-O12 119°; C10-C11-O12-C13 160°; C11-O12-C13-C14 16° | 0.03 |
| 3 | C1-O2-C3-O4 1°; O2-C3-C5-C6 13°; C9-C10-C11-O12 -14°; C10-C11-O12-C13 -77°; C11-O12-C13-C14 2° | 0.52 |
| 4 | C1-O2-C3-O4 0°; O2-C3-C5-C6 -8°; C9-C10-C11-O12 9°; C10-C11-O12-C13 80°; C11-O12-C13-C14 -3° | 0.53 |
| 5 | C1-O2-C3-O4 -2°; O2-C3-C5-C6 141°; C9-C10-C11-O12 124°; C10-C11-O12-C13 164°; C11-O12-C13-C14 11° | 0.98 |